Computed conformers of C=C([C@@H]1Cc2c(N)nsc21)[C@H](C)S(=O)(=O)CNC(C)=O (isolated molecules, atoms numbered as in the SMILES, hydrogens last, ±0.004 eV)

conformer: shape, relative energy (eV)
1: C1-C2-C3-C4 -113°; C5-C6-N7-H26 -166°; C1-C2-C11-C12 46°; C2-C11-S13-O14 87°; C11-S13-C16-N17 65°, 0.000
2: C1-C2-C3-C4 -93°; C5-C6-N7-H26 -34°; C1-C2-C11-C12 90°; C2-C11-S13-O14 -169°; C11-S13-C16-N17 -77°, 0.134
3: C1-C2-C3-C4 79°; C5-C6-N7-H26 166°; C1-C2-C11-C12 10°; C2-C11-S13-O14 -170°; C11-S13-C16-N17 -72°, 0.171
4: C1-C2-C3-C4 105°; C5-C6-N7-H26 33°; C1-C2-C11-C12 61°; C2-C11-S13-O14 -54°; C11-S13-C16-N17 72°, 0.182
5: C1-C2-C3-C4 80°; C5-C6-N7-H26 -33°; C1-C2-C11-C12 10°; C2-C11-S13-O14 -39°; C11-S13-C16-N17 -72°, 0.185